# Tautomeric equilibria, calculated (isolated molecules, 298.15 K, from a machine-learned potential, ±3 kJ/mol)

| tautomer A | tautomer B | ΔH (A to B) (kJ/mol) | ΔG (A to B) (kJ/mol) |
| --- | --- | --- | --- |
| NCc1ccc2c(C(=O)O)c[nH]c2c1 | NCc1ccc2c(c1)N=CC2C(=O)O | 72 | 71 |
| NCc1ccc2c(C(=O)O)c[nH]c2c1 | NCc1ccc2c(c1)N=CC2=C(O)O | 122 | 120 |